## Bond dissociation enthalpy by substituent, computed (gas phase, 298.15 K, ±0.5 kcal/mol)

| substituent | molecule | product | bond dissociation enthalpy (kcal/mol) |
| --- | --- | --- | --- |
| cyano | CCc1cccc(CCC#N)c1 | CCc1[c]ccc(CCC#N)c1 + [H] | 112.9 |
| phenyl | CCc1cccc(CCc2ccccc2)c1 | CCc1[c]ccc(CCc2ccccc2)c1 + [H] | 112.7 |
| benzyl | CCc1cccc(CCCc2ccccc2)c1 | CCc1[c]ccc(CCCc2ccccc2)c1 + [H] | 112.7 |
| H | CCc1cccc(CC)c1 | CCc1[c]ccc(CC)c1 + [H] | 112.8 |
| isopropyl | CCc1cccc(CCC(C)C)c1 | CCc1[c]ccc(CCC(C)C)c1 + [H] | 112.8 |
| amino | CCc1cccc(CCN)c1 | CCc1[c]ccc(CCN)c1 + [H] | 112.7 |
| mercapto | CCc1cccc(CCS)c1 | CCc1[c]ccc(CCS)c1 + [H] | 112.7 |
| ethynyl | C#CCCc1cccc(CC)c1 | C#CCCc1cc[c]c(CC)c1 + [H] | 112.8 |

| substituent | molecule | product | bond dissociation enthalpy (kcal/mol) |
| --- | --- | --- | --- |
| vinyl | C=CCC(O)CC=O | C=CC[CH]O + [CH2]C=O | 80.9 |
| hydroxy | O=CCC(O)CO | [CH2]C=O + O[CH]CO | 81.2 |
| acetamido | CC(=O)NCC(O)CC=O | CC(=O)NC[CH]O + [CH2]C=O | 79.6 |
| hydroxymethyl | O=CCC(O)CCO | [CH2]C=O + O[CH]CCO | 79.8 |
| cyclopropyl | O=CCC(O)CC1CC1 | [CH2]C=O + O[CH]CC1CC1 | 81.2 |
| trifluoromethyl | O=CCC(O)CC(F)(F)F | [CH2]C=O + O[CH]CC(F)(F)F | 81.0 |
| aminomethyl | NCCC(O)CC=O | NCC[CH]O + [CH2]C=O | 78.0 |
| ethyl | CCCC(O)CC=O | CCC[CH]O + [CH2]C=O | 81.7 |

| substituent | molecule | product | bond dissociation enthalpy (kcal/mol) |
| --- | --- | --- | --- |
| acetyl | CSCC(=O)N(C)CC(C)=O | CSCC(=O)N(C)[CH]C(C)=O + [H] | 85.6 |
| acetoxy | CSCC(=O)N(C)COC(C)=O | CSCC(=O)N(C)[CH]OC(C)=O + [H] | 96.6 |
| phenyl | CSCC(=O)N(C)Cc1ccccc1 | CSCC(=O)N(C)[CH]c1ccccc1 + [H] | 85.0 |
| formyl | CSCC(=O)N(C)CC=O | CSCC(=O)N(C)[CH]C=O + [H] | 82.8 |
| methylthio | CSCC(=O)N(C)CSC | CS[CH]N(C)C(=O)CSC + [H] | 92.2 |
| allyl | C=CCCN(C)C(=O)CSC | C=CC[CH]N(C)C(=O)CSC + [H] | 94.7 |
| nitro | CSCC(=O)N(C)C[N+](=O)[O-] | CSCC(=O)N(C)[CH][N+](=O)[O-] + [H] | 94.2 |
| cyclopropyl | CSCC(=O)N(C)CC1CC1 | CSCC(=O)N(C)[CH]C1CC1 + [H] | 93.0 |